# Geometry and vibrations, computed (gas phase, Å, at the energy minimum)

## C[S@](=O)/C=N\C(=O)C[C@H]1CO1, C6H9NO3S

20
C[S@](=O)/C=N\C(=O)C[C@H]1CO1 C6H9NO3S
O -0.6664 0.9321 1.9520
S -1.6060 0.5331 -1.3935
H -2.3797 1.9491 0.3471
C 1.1199 -1.7220 0.1909
C 0.6880 -0.9778 1.4215
H -3.6536 1.5656 -0.8604
H 3.1125 -0.7961 0.0848
C -2.6180 1.8593 -0.7103
H 0.3245 -2.0673 -0.4569
N 0.6042 1.1050 0.0793
H 0.3902 1.9904 -1.7507
H 1.5639 -0.8184 2.0553
C 2.4465 -1.5101 -0.3841
O -1.7053 -0.6221 -0.4728
H -0.0373 -1.5506 1.9952
C -0.0236 1.3402 -0.9829
C 0.0717 0.3760 1.1775
O 2.1665 -2.6745 0.3951
H 2.6101 -1.6943 -1.4380
H -2.4082 2.7824 -1.2493

Harmonic vibrations (cm^-1): 34, 64, 81, 101, 138, 147, 200, 226, 262, 304, 344, 361, 420, 453, 529, 612, 671, 689, 714, 773, 838, 869, 875, 905, 959, 992, 1013, 1084, 1116, 1126, 1159, 1191, 1192, 1245, 1285, 1320, 1330, 1336, 1445, 1454, 1462, 1476, 1535, 1698, 1770, 3042, 3053, 3109, 3118, 3128, 3150, 3166, 3172, 3204
Zero-point energy: 394.4 kJ/mol
Entropy at 298.15 K (vibrations below 60 cm^-1 counted as 60): 453.1 J/(mol K)
Rotational constants (GHz): 1.766, 0.647, 0.585

## C[S@](=O)/C=N\C(=O)Cc1ccc(C(F)(F)F)cc1, C11H10F3NO2S

28
C[S@](=O)/C=N\C(=O)Cc1ccc(C(F)(F)F)cc1 C11H10F3NO2S
F 2.5360 0.8534 -3.2892
C -0.2131 1.8264 -1.2758
F 1.9371 2.8244 -2.6544
C 0.4595 1.0462 -2.2060
C -0.8006 -0.8820 -1.5233
C -1.4802 -0.1113 -0.5796
C -1.1840 1.2451 -0.4678
O 2.1781 0.8759 1.7262
H 0.6913 -0.9076 -3.0644
O -1.3512 -2.4553 1.7111
S 1.2625 -0.2750 1.5767
H -2.9393 -1.6192 -0.0920
C -2.4441 -0.7715 0.3750
C 0.1627 -0.3076 -2.3377
H -3.1868 -0.0574 0.7265
H 0.0254 2.8745 -1.1748
H 0.0834 0.9028 3.3633
H -1.0184 -1.9382 -1.6070
F 0.9725 1.8920 -4.3366
N -1.3407 -0.3091 2.5132
C 1.4820 1.6589 -3.1167
H 2.7818 -1.9258 2.2661
C -0.1669 0.1396 2.6253
C -1.6566 -1.2977 1.5571
H -1.7057 1.8499 0.2621
H 1.0949 -2.3798 2.6746
H 1.9849 -1.1701 3.6722
C 1.8353 -1.5815 2.6759

Harmonic vibrations (cm^-1): 10, 21, 27, 47, 65, 69, 105, 116, 147, 175, 221, 241, 271, 294, 311, 329, 353, 398, 408, 418, 437, 458, 512, 585, 587, 607, 644, 646, 682, 721, 743, 768, 783, 829, 843, 856, 872, 907, 963, 965, 978, 985, 992, 1038, 1091, 1102, 1120, 1137, 1177, 1207, 1212, 1221, 1244, 1305, 1313, 1331, 1338, 1351, 1359, 1450, 1459, 1471, 1480, 1558, 1630, 1668, 1691, 1764, 3041, 3078, 3096, 3144, 3152, 3157, 3184, 3186, 3208, 3219
Zero-point energy: 517.8 kJ/mol
Entropy at 298.15 K (vibrations below 60 cm^-1 counted as 60): 566.5 J/(mol K)
Rotational constants (GHz): 0.652, 0.245, 0.209

## C[S@](=O)/C=N/C(=O)Cc1ccccc1, C10H11NO2S

25
C[S@](=O)/C=N/C(=O)Cc1ccccc1 C10H11NO2S
H 2.3536 -1.0645 -1.9981
C 1.5819 0.9405 -1.9801
O 1.7451 -0.6497 3.6989
H -2.4538 -1.6563 -1.4345
C -0.2826 -0.9555 2.0608
H -2.9183 -0.1191 -0.6948
H 0.2121 -2.0928 -1.3334
O -2.3648 -2.5910 0.9111
S 0.5599 0.1098 3.2488
C -2.1275 -0.8680 -0.7588
H 1.6844 2.0345 2.4945
C -0.8446 -0.2262 -1.2201
H 0.2207 1.7052 1.5126
C 1.4888 -0.4400 -1.8241
H 2.5188 1.3908 -2.2753
C 1.1016 1.2728 1.9826
C -0.7424 1.1530 -1.3788
H 1.7140 0.7448 1.2537
H 0.5263 2.8066 -1.8861
C 0.4629 1.7348 -1.7614
H 0.2558 -1.8882 1.8640
C 0.2820 -1.0178 -1.4497
H -1.6096 1.7754 -1.2001
N -1.3840 -0.6089 1.5546
C -1.9804 -1.4902 0.6135

Harmonic vibrations (cm^-1): 20, 30, 49, 51, 95, 104, 123, 217, 238, 257, 297, 314, 325, 370, 410, 426, 482, 548, 608, 629, 681, 688, 716, 761, 793, 846, 862, 864, 927, 935, 951, 961, 990, 991, 1009, 1019, 1050, 1100, 1119, 1154, 1175, 1201, 1225, 1237, 1290, 1313, 1326, 1335, 1365, 1449, 1466, 1470, 1489, 1534, 1633, 1653, 1685, 1781, 3044, 3051, 3062, 3124, 3153, 3162, 3165, 3175, 3189, 3198, 3210
Zero-point energy: 503.5 kJ/mol
Entropy at 298.15 K (vibrations below 60 cm^-1 counted as 60): 501.0 J/(mol K)
Rotational constants (GHz): 0.760, 0.501, 0.358

## C[S@](=O)/C=N\C(=O)Cc1ccccc1, C10H11NO2S

25
C[S@](=O)/C=N\C(=O)Cc1ccccc1 C10H11NO2S
H 2.4091 0.4238 0.1446
H 0.6511 2.0758 0.5294
C -0.8434 1.8679 2.0602
H -2.2478 1.3640 3.6053
H -1.1949 2.8855 1.9608
C 1.7766 -0.3911 0.4918
H 0.5704 -0.8289 -3.8103
H 2.4158 -1.0918 1.0325
C -0.9699 -0.2907 3.1120
H -1.1765 -0.7979 -4.2454
C -1.4345 1.0144 2.9852
O 2.0986 -1.5253 -1.6023
C -0.3113 -0.2062 -3.9492
H -1.4207 -0.9589 3.8322
H 0.4327 -1.7543 2.4123
H -1.9323 -1.3504 -1.5236
N -0.0271 -1.5058 -0.8033
C 0.6707 0.1100 1.3779
S -0.6567 0.6135 -2.3808
C 0.2027 1.4180 1.2609
O 0.6254 1.1547 -1.8776
C 0.0765 -0.7368 2.3136
C -0.9213 -0.9499 -1.4843
H -0.1277 0.5789 -4.6780
C 1.3344 -1.1184 -0.7635

Harmonic vibrations (cm^-1): 24, 38, 70, 78, 100, 141, 156, 224, 248, 265, 313, 326, 353, 402, 412, 483, 517, 595, 605, 628, 663, 682, 705, 712, 756, 782, 852, 862, 876, 931, 937, 958, 989, 991, 1006, 1020, 1052, 1101, 1119, 1172, 1181, 1202, 1206, 1230, 1316, 1328, 1334, 1337, 1366, 1454, 1456, 1476, 1489, 1535, 1633, 1655, 1711, 1766, 3041, 3058, 3115, 3122, 3149, 3162, 3172, 3181, 3191, 3200, 3207
Zero-point energy: 504.9 kJ/mol
Entropy at 298.15 K (vibrations below 60 cm^-1 counted as 60): 488.5 J/(mol K)
Rotational constants (GHz): 1.117, 0.445, 0.385

## C[S@](=O)/C=N/C(=O)Cc1ccncc1, C9H10N2O2S

24
C[S@](=O)/C=N/C(=O)Cc1ccncc1 C9H10N2O2S
H 0.9238 -0.9834 -3.0673
H -2.8623 -0.0010 0.8058
C -0.4534 1.7088 -1.9048
O 3.4423 -0.6279 2.1911
C 0.2800 -0.3735 -2.4469
H 1.1766 -1.8256 1.4576
S 2.2330 0.2103 2.3185
C 2.1209 1.2414 0.8441
C -1.3678 -1.3216 1.5094
C -2.2076 -0.7616 0.3781
N 0.3412 0.9451 -2.6568
C 0.8552 -0.8436 1.8200
C -1.3579 -0.1610 -0.7072
H 1.1533 1.7391 0.8424
N -0.3355 -0.4398 1.9215
C -0.5438 -0.9672 -1.4995
C -1.3067 1.2102 -0.9262
H -1.9161 1.8860 -0.3420
H 2.2460 0.6189 -0.0402
H -0.5441 -2.0433 -1.3816
H -0.4014 2.7742 -2.0892
H -2.8240 -1.5766 0.0048
H 2.9284 1.9655 0.9158
O -1.5804 -2.3734 2.0528

Harmonic vibrations (cm^-1): 21, 30, 48, 48, 96, 104, 123, 217, 238, 257, 297, 312, 323, 367, 382, 422, 497, 553, 608, 676, 682, 690, 758, 784, 821, 857, 876, 888, 930, 950, 961, 983, 989, 1006, 1009, 1092, 1105, 1121, 1154, 1225, 1233, 1244, 1273, 1291, 1320, 1327, 1371, 1446, 1450, 1466, 1470, 1532, 1612, 1647, 1684, 1782, 3044, 3050, 3064, 3129, 3153, 3161, 3171, 3172, 3187, 3194
Zero-point energy: 472.4 kJ/mol
Entropy at 298.15 K (vibrations below 60 cm^-1 counted as 60): 500.0 J/(mol K)
Rotational constants (GHz): 0.767, 0.500, 0.354

## C[S@](=O)/C=N\C(=O)Cc1ccncc1, C9H10N2O2S

24
C[S@](=O)/C=N\C(=O)Cc1ccncc1 C9H10N2O2S
C 0.2437 1.4373 -1.1344
C 0.0742 -0.9310 -1.9720
C 0.5984 -2.0830 -1.1291
H 0.2101 0.7346 1.6897
H 1.7293 1.0944 2.5623
C -1.7228 0.2125 -0.6070
H 1.2227 1.5207 -1.5839
H -0.2163 -2.2237 2.1377
N -1.4805 2.4703 0.1865
H -0.6982 -1.3605 -2.6145
C -0.2963 2.5070 -0.4318
H -3.1336 1.3136 0.5811
N -0.0715 -2.2932 0.1017
C -2.1711 1.3307 0.0854
O 1.3674 -2.9029 -1.5552
C 0.9834 0.3351 2.3427
H 0.2519 3.4370 -0.3519
O 2.2594 -0.5216 0.1665
S 1.8566 -1.0038 1.5051
H 0.5624 -0.0478 3.2713
C -0.4771 0.2510 -1.2296
C 0.3368 -1.9575 1.2385
H 0.9064 -0.6412 -2.6090
H -2.3354 -0.6778 -0.6501

Harmonic vibrations (cm^-1): 38, 70, 76, 98, 114, 134, 166, 210, 227, 274, 300, 324, 360, 387, 408, 494, 510, 585, 609, 667, 677, 692, 711, 753, 767, 827, 863, 888, 891, 943, 951, 978, 982, 1004, 1010, 1094, 1106, 1122, 1158, 1210, 1237, 1244, 1276, 1315, 1329, 1337, 1372, 1445, 1453, 1460, 1471, 1532, 1608, 1648, 1720, 1777, 3045, 3051, 3108, 3130, 3152, 3164, 3170, 3173, 3193, 3206
Zero-point energy: 474.3 kJ/mol
Entropy at 298.15 K (vibrations below 60 cm^-1 counted as 60): 482.4 J/(mol K)
Rotational constants (GHz): 0.915, 0.570, 0.455